# Calculated enthalpies of homolysis (gas phase, 298.15 K, from a machine-learned potential, ±0.5 kcal/mol)

## CC(C)c1ccc(C#N)[nH]1

bond	radicals formed	enthalpy of homolysis (kcal/mol)
C-C	CC(C)c1cc[c][nH]1 + [C]#N	142.0
C-H	CC(C)c1c[c]c(C#N)[nH]1 + [H]	120.3
C-H	CC(C)c1[c]cc(C#N)[nH]1 + [H]	119.9
C-C	C[CH]C + N#Cc1cc[c][nH]1	109.7
C-H	[CH2]C(C)c1ccc(C#N)[nH]1 + [H]	101.5
N-H	CC(C)C1=CC=C(C#N)[N]1 + [H]	93.0
C-H	C[C](C)c1ccc(C#N)[nH]1 + [H]	83.6
C-C	[CH3] + C[CH]c1ccc(C#N)[nH]1	74.4

## CC(C)c1ccc(C(C)C)[nH]1

bond	radicals formed	enthalpy of homolysis (kcal/mol)
C-H	CC(C)c1[c]cc(C(C)C)[nH]1 + [H]	118.9
C-C	C[CH]C + CC(C)c1cc[c][nH]1	108.3
C-H	[CH2]C(C)c1ccc(C(C)C)[nH]1 + [H]	102.3
N-H	CC(C)C1=CC=C(C(C)C)[N]1 + [H]	88.4
C-H	C[C](C)c1ccc(C(C)C)[nH]1 + [H]	83.6
C-C	[CH3] + C[CH]c1ccc(C(C)C)[nH]1	74.4

## CC(C)c1ccc(C(F)(F)F)[nH]1

bond	radicals formed	enthalpy of homolysis (kcal/mol)
C-H	CC(C)c1c[c]c(C(F)(F)F)[nH]1 + [H]	120.1
C-H	CC(C)c1[c]cc(C(F)(F)F)[nH]1 + [H]	119.8
C-F	CC(C)c1ccc([C](F)F)[nH]1 + [F]	118.9
C-C	CC(C)c1cc[c][nH]1 + F[C](F)F	117.3
C-C	C[CH]C + FC(F)(F)c1cc[c][nH]1	109.0
C-H	[CH2]C(C)c1ccc(C(F)(F)F)[nH]1 + [H]	101.0
N-H	CC(C)C1=CC=C(C(F)(F)F)[N]1 + [H]	93.3
C-H	C[C](C)c1ccc(C(F)(F)F)[nH]1 + [H]	83.7
C-C	[CH3] + C[CH]c1ccc(C(F)(F)F)[nH]1	74.5